**Vibrations, calculated (gas phase, harmonic)**

C=C(C)C(=N)CC(N)=O, C6H10N2O:

Harmonic vibrations (cm^-1): 40, 62, 77, 161, 221, 288, 330, 349, 382, 424, 470, 510, 559, 582, 634, 692, 732, 804, 897, 944, 955, 964, 978, 1020, 1070, 1076, 1123, 1194, 1280, 1300, 1371, 1405, 1439, 1456, 1491, 1494, 1509, 1630, 1639, 1683, 1769, 3034, 3090, 3095, 3137, 3152, 3163, 3246, 3466, 3585, 3728
Zero-point energy: 99.6 kcal/mol
Entropy at 298.15 K (vibrations below 60 cm^-1 counted as 60): 407.2 J/(mol K)
Rotational constants (GHz): 2.672, 1.160, 0.929

C#CCNC(=O)[C@@H](CCl)Cc1ccccc1, C13H14ClNO:

Harmonic vibrations (cm^-1): 13, 31, 46, 55, 57, 88, 101, 122, 153, 223, 233, 258, 288, 312, 329, 353, 412, 431, 468, 511, 546, 597, 628, 645, 676, 682, 714, 741, 761, 812, 825, 864, 869, 895, 932, 982, 991, 1001, 1007, 1018, 1025, 1050, 1059, 1088, 1103, 1126, 1161, 1175, 1199, 1204, 1234, 1244, 1259, 1300, 1326, 1333, 1350, 1367, 1372, 1409, 1488, 1492, 1496, 1503, 1533, 1542, 1632, 1653, 1736, 2186, 3038, 3049, 3058, 3100, 3104, 3112, 3165, 3167, 3172, 3186, 3195, 3208, 3463, 3628
Zero-point energy: 151.5 kcal/mol
Entropy at 298.15 K (vibrations below 60 cm^-1 counted as 60): 544.4 J/(mol K)
Rotational constants (GHz): 0.573, 0.331, 0.249

O=Cc1cccc(C[C@@H]2CCC[C@@H]3CSCS[C@@H]3O2)n1, C15H19NO2S2:

Harmonic vibrations (cm^-1): 8, 23, 39, 56, 81, 96, 122, 157, 187, 207, 220, 232, 256, 264, 282, 306, 314, 351, 356, 365, 405, 430, 452, 476, 508, 546, 583, 635, 642, 659, 690, 751, 752, 770, 791, 794, 805, 822, 832, 854, 863, 907, 927, 936, 947, 961, 978, 1010, 1013, 1020, 1024, 1046, 1072, 1083, 1103, 1112, 1128, 1142, 1164, 1170, 1195, 1207, 1219, 1237, 1242, 1248, 1275, 1278, 1288, 1300, 1322, 1324, 1345, 1350, 1369, 1381, 1382, 1389, 1403, 1408, 1434, 1438, 1465, 1466, 1472, 1489, 1494, 1497, 1510, 1617, 1640, 1761, 2973, 3006, 3013, 3019, 3028, 3048, 3050, 3053, 3055, 3059, 3067, 3069, 3099, 3111, 3113, 3132, 3194, 3211, 3219
Zero-point energy: 201.1 kcal/mol
Entropy at 298.15 K (vibrations below 60 cm^-1 counted as 60): 579.1 J/(mol K)
Rotational constants (GHz): 0.493, 0.172, 0.147

O=Cc1cccc(C[C@@H]2CCC[C@@H]3CSCS[C@H]3O2)n1, C15H19NO2S2:

Harmonic vibrations (cm^-1): 18, 32, 44, 69, 85, 102, 115, 161, 184, 202, 225, 236, 246, 267, 296, 302, 314, 319, 390, 395, 423, 430, 452, 474, 484, 525, 545, 611, 652, 686, 697, 745, 760, 761, 779, 787, 803, 820, 839, 855, 872, 900, 910, 936, 940, 961, 994, 1010, 1016, 1025, 1040, 1055, 1073, 1096, 1107, 1114, 1122, 1152, 1163, 1170, 1188, 1193, 1220, 1226, 1244, 1248, 1268, 1277, 1281, 1301, 1320, 1325, 1344, 1363, 1369, 1380, 1382, 1392, 1402, 1404, 1422, 1436, 1465, 1468, 1474, 1477, 1491, 1498, 1499, 1617, 1639, 1760, 2973, 3019, 3024, 3026, 3028, 3030, 3040, 3046, 3050, 3059, 3069, 3074, 3090, 3099, 3116, 3129, 3193, 3210, 3217
Zero-point energy: 201.1 kcal/mol
Entropy at 298.15 K (vibrations below 60 cm^-1 counted as 60): 577.6 J/(mol K)
Rotational constants (GHz): 0.739, 0.130, 0.119

O=Cc1cccc(C[C@@H]2CCC[C@H]3CSCS[C@@H]3O2)n1, C15H19NO2S2:

Harmonic vibrations (cm^-1): 16, 26, 39, 69, 89, 107, 116, 144, 193, 202, 211, 228, 239, 264, 294, 299, 325, 342, 363, 387, 420, 430, 438, 471, 498, 530, 560, 573, 649, 688, 691, 753, 757, 766, 783, 791, 798, 802, 832, 860, 900, 910, 924, 941, 949, 968, 1001, 1010, 1016, 1024, 1042, 1061, 1079, 1097, 1102, 1109, 1120, 1147, 1163, 1172, 1182, 1194, 1220, 1234, 1247, 1253, 1265, 1276, 1280, 1294, 1325, 1332, 1338, 1345, 1372, 1374, 1381, 1390, 1398, 1413, 1428, 1436, 1465, 1465, 1476, 1490, 1496, 1498, 1504, 1616, 1638, 1760, 2960, 2973, 3005, 3011, 3022, 3034, 3042, 3046, 3051, 3057, 3065, 3084, 3096, 3097, 3114, 3128, 3194, 3211, 3218
Zero-point energy: 201.0 kcal/mol
Entropy at 298.15 K (vibrations below 60 cm^-1 counted as 60): 578.7 J/(mol K)
Rotational constants (GHz): 0.659, 0.135, 0.123

O=Cc1cccc(C[C@@H]2CCC[C@H]3CSCS[C@H]3O2)n1, C15H19NO2S2:

Harmonic vibrations (cm^-1): 13, 39, 43, 77, 90, 109, 121, 162, 198, 209, 228, 244, 246, 263, 279, 316, 332, 354, 358, 374, 414, 433, 469, 481, 507, 543, 576, 625, 634, 659, 686, 740, 753, 780, 783, 793, 802, 822, 848, 865, 877, 900, 917, 929, 943, 955, 984, 1010, 1016, 1022, 1025, 1042, 1046, 1076, 1105, 1120, 1123, 1143, 1146, 1172, 1184, 1207, 1215, 1227, 1238, 1250, 1273, 1277, 1286, 1302, 1318, 1321, 1343, 1355, 1369, 1379, 1382, 1392, 1398, 1401, 1411, 1434, 1464, 1467, 1472, 1488, 1493, 1498, 1502, 1617, 1640, 1760, 2974, 3014, 3019, 3036, 3037, 3045, 3055, 3058, 3059, 3064, 3069, 3080, 3083, 3104, 3115, 3138, 3192, 3205, 3218
Zero-point energy: 201.2 kcal/mol
Entropy at 298.15 K (vibrations below 60 cm^-1 counted as 60): 573.6 J/(mol K)
Rotational constants (GHz): 0.492, 0.165, 0.143